# Conformers (computed, isolated molecules, atoms numbered as in the SMILES, hydrogens last, from a machine-learned potential, ±0.4 kJ/mol)

## COC(=O)[C@H]1C[C@H]1/C=C/[SiH3]

{"conformer": "1", "shape": "C1-O2-C3-O4 -1°; O2-C3-C5-C6 162°; C6-C7-C8-C9 -150°", "relative_energy_kj_per_mol": 0.0}
{"conformer": "2", "shape": "C1-O2-C3-O4 0°; O2-C3-C5-C6 173°; C6-C7-C8-C9 -4°", "relative_energy_kj_per_mol": 8.4}
{"conformer": "3", "shape": "C1-O2-C3-O4 4°; O2-C3-C5-C6 -3°; C6-C7-C8-C9 -12°", "relative_energy_kj_per_mol": 13.0}
{"conformer": "4", "shape": "C1-O2-C3-O4 5°; O2-C3-C5-C6 -8°; C6-C7-C8-C9 118°", "relative_energy_kj_per_mol": 16.3}

## COC(=O)[C@H]1C[C@@H]1/C=C/[SiH3]

{"conformer": "1", "shape": "C1-O2-C3-O4 0°; O2-C3-C5-C6 151°; C6-C7-C8-C9 15°", "relative_energy_kj_per_mol": 0.0}
{"conformer": "2", "shape": "C1-O2-C3-O4 0°; O2-C3-C5-C6 149°; C6-C7-C8-C9 -10°", "relative_energy_kj_per_mol": 0.7}
{"conformer": "3", "shape": "C1-O2-C3-O4 0°; O2-C3-C5-C6 147°; C6-C7-C8-C9 -84°", "relative_energy_kj_per_mol": 1.1}
{"conformer": "4", "shape": "C1-O2-C3-O4 0°; O2-C3-C5-C6 -32°; C6-C7-C8-C9 -12°", "relative_energy_kj_per_mol": 6.0}
{"conformer": "5", "shape": "C1-O2-C3-O4 1°; O2-C3-C5-C6 -31°; C6-C7-C8-C9 -86°", "relative_energy_kj_per_mol": 6.2}

## COC(=O)[C@H]1C[C@@H]1/C=C\[SiH3]

{"conformer": "1", "shape": "C1-O2-C3-O4 0°; O2-C3-C5-C6 150°; C6-C7-C8-C9 148°", "relative_energy_kj_per_mol": 0.0}
{"conformer": "2", "shape": "C1-O2-C3-O4 0°; O2-C3-C5-C6 -32°; C6-C7-C8-C9 149°", "relative_energy_kj_per_mol": 4.6}
{"conformer": "3", "shape": "C1-O2-C3-O4 0°; O2-C3-C5-C6 149°; C6-C7-C8-C9 44°", "relative_energy_kj_per_mol": 6.7}
{"conformer": "4", "shape": "C1-O2-C3-O4 0°; O2-C3-C5-C6 -35°; C6-C7-C8-C9 -121°", "relative_energy_kj_per_mol": 11.6}

## C=CC[C@H](c1ccccc1)C(F)(F)F

{"conformer": "1", "shape": "C1-C2-C3-C4 -119°; C2-C3-C4-C5 -61°; C3-C4-C5-C6 -56°; C3-C4-C11-F12 60°", "relative_energy_kj_per_mol": 0.0}
{"conformer": "2", "shape": "C1-C2-C3-C4 117°; C2-C3-C4-C5 -65°; C3-C4-C5-C6 -59°; C3-C4-C11-F12 179°", "relative_energy_kj_per_mol": 1.2}
{"conformer": "3", "shape": "C1-C2-C3-C4 -4°; C2-C3-C4-C5 -67°; C3-C4-C5-C6 -45°; C3-C4-C11-F12 -60°", "relative_energy_kj_per_mol": 4.1}
{"conformer": "4", "shape": "C1-C2-C3-C4 -129°; C2-C3-C4-C5 -170°; C3-C4-C5-C6 121°; C3-C4-C11-F12 174°", "relative_energy_kj_per_mol": 7.1}
{"conformer": "5", "shape": "C1-C2-C3-C4 -114°; C2-C3-C4-C5 62°; C3-C4-C5-C6 -73°; C3-C4-C11-F12 64°", "relative_energy_kj_per_mol": 8.3}

## C=C(Br)CO/C=C/N(C)C

{"conformer": "1", "shape": "C1-C2-C4-O5 -5°; C2-C4-O5-C6 -82°; C4-O5-C6-C7 7°; C6-C7-N8-C9 -5°", "relative_energy_kj_per_mol": 0.0}
{"conformer": "2", "shape": "C1-C2-C4-O5 1°; C2-C4-O5-C6 178°; C4-O5-C6-C7 4°; C6-C7-N8-C9 137°", "relative_energy_kj_per_mol": 0.4}
{"conformer": "3", "shape": "C1-C2-C4-O5 3°; C2-C4-O5-C6 78°; C4-O5-C6-C7 -165°; C6-C7-N8-C9 137°", "relative_energy_kj_per_mol": 1.3}
{"conformer": "4", "shape": "C1-C2-C4-O5 -3°; C2-C4-O5-C6 -80°; C4-O5-C6-C7 -174°; C6-C7-N8-C9 -6°", "relative_energy_kj_per_mol": 1.6}
{"conformer": "5", "shape": "C1-C2-C4-O5 0°; C2-C4-O5-C6 -173°; C4-O5-C6-C7 -135°; C6-C7-N8-C9 138°", "relative_energy_kj_per_mol": 3.5}

## O=C(O[C@H]1COCC[C@H]1CC(=O)c1ccco1)c1cocn1

{"conformer": "1", "shape": "O1-C2-O3-C4 0°; C2-O3-C4-C5 79°; C8-C9-C10-C11 -72°; C9-C10-C11-O12 -8°; C10-C11-C13-C14 179°; O3 on C4 axial; C10 on C9 equatorial", "relative_energy_kj_per_mol": 0.0}
{"conformer": "2", "shape": "O1-C2-O3-C4 -1°; C2-O3-C4-C5 80°; C8-C9-C10-C11 -72°; C9-C10-C11-O12 -7°; C10-C11-C13-C14 -180°; O3 on C4 axial; C10 on C9 equatorial", "relative_energy_kj_per_mol": 0.0}
{"conformer": "3", "shape": "O1-C2-O3-C4 -1°; C2-O3-C4-C5 83°; C8-C9-C10-C11 -72°; C9-C10-C11-O12 -9°; C10-C11-C13-C14 180°; O3 on C4 equatorial; C10 on C9 axial", "relative_energy_kj_per_mol": 8.1}
{"conformer": "4", "shape": "O1-C2-O3-C4 -1°; C2-O3-C4-C5 72°; C8-C9-C10-C11 -73°; C9-C10-C11-O12 -5°; C10-C11-C13-C14 179°", "relative_energy_kj_per_mol": 20.7}
{"conformer": "5", "shape": "O1-C2-O3-C4 -1°; C2-O3-C4-C5 79°; C8-C9-C10-C11 -67°; C9-C10-C11-O12 -14°; C10-C11-C13-C14 -4°", "relative_energy_kj_per_mol": 23.8}